**Reaction thermochemistry, calculated (isolated molecules, 298.15 K, from a machine-learned potential, ±3 kJ/mol)**

reaction	type	heat of reaction (kJ/mol)	ΔG (kJ/mol)
COC1NCSCC1N + ClCl = COC1NCSCC1(N)Cl + Cl	chlorination of a saturated carbon	-143	-139
COC1OCCC1NO + ClCl = COC1OC(Cl)CC1NO + Cl	chlorination of a saturated carbon	-137	-133
COC1OCCO1 + ClCl = COC1(Cl)OCCO1 + Cl	chlorination of a saturated carbon	-136	-133
COC1OCOCC1F + ClCl = FC1COCOC1OCCl + Cl	chlorination of a saturated carbon	-125	-122
COC1SCCCS1 + OO = COC1SCCCS1=O + O	oxidation of the sulfur atom with hydrogen peroxide	-217	-211
COCOc1ncsn1 + O[N+](=O)[O-] = COCOc1nsc([N+](=O)[O-])n1 + O	nitration of the aromatic ring with nitric acid	-87	-81